Computed isomers (gas phase, 298.15 K):

**C7H12O2S (±0.2 kcal/mol)**

| isomer | enthalpy above the lowest of these (kcal/mol) |
| --- | --- |
| CS[C@@H]1CC[C@H](CO)C1=O | 0.0 |
| CS[C@@H]1CC[C@@H](CO)C1=O | 1.3 |

**C12H11NO2 (±0.2 kcal/mol)**

| isomer | enthalpy above the lowest of these (kcal/mol) |
| --- | --- |
| N#Cc1ccc([C@@H](C=O)C[C@@H]2CO2)cc1 | 0.0 |
| N#Cc1ccc([C@@H](C=O)C[C@H]2CO2)cc1 | 0.3 |

**C4H4N2O4 (±0.5 kcal/mol)**

| isomer | enthalpy above the lowest of these (kcal/mol) |
| --- | --- |
| O=C1NC(=O)[C@@H](C(=O)O)N1 | 0.0 |
| N#CCN(C(=O)O)C(=O)O | 14.2 |
| O=C1CC(=O)N(O)C(=O)N1 | 43.3 |
| CC(=O)ON(C#N)C(=O)O | 72.5 |
| O=C1C[C@@H]([N+](=O)[O-])C(=O)N1 | 81.9 |
| O=C[C@@H]1C(=O)N[C@H]1[N+](=O)[O-] | 116.7 |
| O=[N+]([O-])c1coc(CO)n1 | 120.9 |
| O=C[C@@H]1NC(=O)[C@H]1[N+](=O)[O-] | 121.9 |
| O=[N+]([O-])Nc1ccc(O)o1 | 131.1 |
| C#CCN(C(=O)O)[N+](=O)[O-] | 146.2 |
| CC#CN(C(=O)O)[N+](=O)[O-] | 150.9 |
| COc1cc([N+](=O)[O-])on1 | 153.7 |

**C15H29N5O2Si (±1 kcal/mol)**

| isomer | enthalpy above the lowest of these (kcal/mol) |
| --- | --- |
| CNc1[nH]c([Si](C)(C)CNC(=O)[C@@H]2NCNC[C@H]2OC)cc1C | 0.0 |
| CN(CCN)[C@@H]1[C@@H]2C[C@@H]2C[C@H]([Si](C)(C)C)[C@H]1OCc1nnon1 | 90.6 |